# Bond lengths and angles (calculated, gas phase, atoms numbered as in the SMILES, hydrogens last)

## OCC/C(=N\O)c1cccs1

bond     length (Å)
O1-C2    1.414
C2-C3    1.527
C3-C4    1.504
C4=N5    1.285
N5-O6    1.409
C4-C7    1.460
C7:C8    1.374
C8:C9    1.419
C9:C10   1.365
C10:S11  1.711
S11:C7   1.723

angle       value (degrees)
O1-C2-C3    113.3
C2-C3-C4    112.5
C3-C4-N5    124.8
C3-C4-C7    119.6
N5-C4-C7    115.5
C4-N5-O6    111.6
C4-C7-C8    127.7
C4-C7-S11   121.2
C8-C7-S11   111.1
C7-C8-C9    112.8
C8-C9-C10   112.1
C9-C10-S11  112.2
C10-S11-C7  91.8

## OCC/C(CCF)=N/O

bond   length (Å)
O1-C2  1.414
C2-C3  1.518
C3-C4  1.500
C4-C5  1.502
C5-C6  1.514
C6-F7  1.392
C4=N8  1.279
N8-O9  1.409

angle     value (degrees)
O1-C2-C3  112.8
C2-C3-C4  114.9
C3-C4-C5  118.8
C3-C4-N8  117.7
C5-C4-N8  123.4
C4-C5-C6  111.8
C5-C6-F7  109.4
C4-N8-O9  111.7

## OCC/C(CCF)=N\O

bond   length (Å)
O1-C2  1.423
C2-C3  1.518
C3-C4  1.501
C4-C5  1.497
C5-C6  1.509
C6-F7  1.392
C4=N8  1.278
N8-O9  1.411

angle     value (degrees)
O1-C2-C3  107.4
C2-C3-C4  111.7
C3-C4-C5  118.8
C3-C4-N8  124.2
C5-C4-N8  117.0
C4-C5-C6  114.0
C5-C6-F7  108.3
C4-N8-O9  111.4